Calculated conformers of C#CC[C@H](C#N)C(=O)OC (gas phase, atoms numbered as in the SMILES, hydrogens last, ±0.004 eV)

{"conformer": "1", "shape": "C2-C3-C4-C5 -172°; C3-C4-C7-O8 31°; C4-C7-O9-C10 -178°", "energy_above_the_lowest_ev": 0.000}
{"conformer": "2", "shape": "C2-C3-C4-C5 -63°; C3-C4-C7-O8 3°; C4-C7-O9-C10 -179°", "energy_above_the_lowest_ev": 0.008}
{"conformer": "3", "shape": "C2-C3-C4-C5 179°; C3-C4-C7-O8 -127°; C4-C7-O9-C10 180°", "energy_above_the_lowest_ev": 0.014}
{"conformer": "4", "shape": "C2-C3-C4-C5 63°; C3-C4-C7-O8 -49°; C4-C7-O9-C10 -180°", "energy_above_the_lowest_ev": 0.021}
{"conformer": "5", "shape": "C2-C3-C4-C5 62°; C3-C4-C7-O8 -46°; C4-C7-O9-C10 179°", "energy_above_the_lowest_ev": 0.021}